Bonds broken and formed, calculated (isolated molecules, 298.15 K, bond dissociation enthalpies in kJ/mol, ±2 kJ/mol)

CC(=O)C(C)CC[N+](=O)[O-] + OO (hydrogen peroxide) → CC(O)CC[N+](=O)[O-] + CC(=O)O (acetic acid); broken C-C in CC(=O)C(C)CC[N+](=O)[O-] 349.4, O-O in OO (hydrogen peroxide) 209.5; formed C-O in CC(O)CC[N+](=O)[O-] 403.7, C-O in CC(=O)O (acetic acid) 457.5; ΔH 558.9 - 861.2 = -302.3 kJ/mol